Enthalpies of homolysis, computed (isolated molecules, 298.15 K, from a machine-learned potential, ±1.9 kJ/mol):

C#CN1CCC(N)C1:

bond: radicals formed; enthalpy of homolysis (kJ/mol)
C-N: [C]#C + NC1CC[N]C1; 469
C-N: C#CN1C[CH]CC1 + amino radical ([NH2]); 354
C-H: [C]#CN1CCC(N)C1 + hydrogen atom ([H]); 465
C-H: C#CN1[CH]CC(N)C1 + hydrogen atom ([H]); 384
C-H: C#CN1C[CH]C(N)C1 + hydrogen atom ([H]); 409
C-H: C#CN1CC[C](N)C1 + hydrogen atom ([H]); 384
N-H: C#CN1CCC([NH])C1 + hydrogen atom ([H]); 420
C-H: C#CN1[CH]C(N)CC1 + hydrogen atom ([H]); 381

C#CN1CCC(O)C1:

C-N: [C]#C + OC1CC[N]C1; 471
C-O: C#CN1C[CH]CC1 + hydroxyl radical ([OH]); 394
C-H: [C]#CN1CCC(O)C1 + hydrogen atom ([H]); 470
C-H: C#CN1[CH]CC(O)C1 + hydrogen atom ([H]); 382
C-H: C#CN1C[CH]C(O)C1 + hydrogen atom ([H]); 412
C-H: C#CN1CC[C](O)C1 + hydrogen atom ([H]); 401
O-H: C#CN1CCC([O])C1 + hydrogen atom ([H]); 444
C-H: C#CN1[CH]C(O)CC1 + hydrogen atom ([H]); 378

C#CN1CCC(S)C1:

C-N: [C]#C + SC1CC[N]C1; 469
C-S: C#CN1C[CH]CC1 + sulfanyl radical ([SH]); 303
C-H: [C]#CN1CCC(S)C1 + hydrogen atom ([H]); 472
C-H: C#CN1[CH]CC(S)C1 + hydrogen atom ([H]); 386
C-H: C#CN1C[CH]C(S)C1 + hydrogen atom ([H]); 404
C-H: C#CN1CC[C](S)C1 + hydrogen atom ([H]); 387
S-H: C#CN1CCC([S])C1 + hydrogen atom ([H]); 368
C-H: C#CN1[CH]C(S)CC1 + hydrogen atom ([H]); 375

C#CN1CCC(SC)C1:

C-N: [C]#C + CSC1CC[N]C1; 468
C-S: C#CN1C[CH]CC1 + C[S]; 294
C-S: C#CN1CCC([S])C1 + methyl radical ([CH3]); 311
C-H: [C]#CN1CCC(SC)C1 + hydrogen atom ([H]); 469
C-H: C#CN1[CH]CC(SC)C1 + hydrogen atom ([H]); 383
C-H: C#CN1C[CH]C(SC)C1 + hydrogen atom ([H]); 404
C-H: C#CN1CC[C](SC)C1 + hydrogen atom ([H]); 382
C-H: C#CN1CCC(S[CH2])C1 + hydrogen atom ([H]); 392
C-H: C#CN1[CH]C(SC)CC1 + hydrogen atom ([H]); 374

C#CN1CCCC1:

C-N: [C]#C + C1CC[N]C1; 468
C-H: [C]#CN1CCCC1 + hydrogen atom ([H]); 466
C-H: C#CN1[CH]CCC1 + hydrogen atom ([H]); 382
C-H: C#CN1C[CH]CC1 + hydrogen atom ([H]); 408

C1CC(C2CC2)CN1:

C-C: [CH]1CCNC1 + [CH]1CC1; 401
C-H: [CH]1CC(C2CC2)CN1 + hydrogen atom ([H]); 378
C-H: [CH]1CNCC1C1CC1 + hydrogen atom ([H]); 408
C-H: C1C[C](C2CC2)CN1 + hydrogen atom ([H]); 394
C-H: C1CC([C]2CC2)CN1 + hydrogen atom ([H]); 443
C-H: [CH]1CC1C1CCNC1 + hydrogen atom ([H]); 456
C-H: [CH]1NCCC1C1CC1 + hydrogen atom ([H]); 380
N-H: C1CC(C2CC2)C[N]1 + hydrogen atom ([H]); 382